Vibrations, calculated (isolated molecules, harmonic)

C=C[C@H]1C[N@@]1OC(C)=O, C6H9NO2

Frequencies (harmonic, cm-1): 22, 55, 75, 109, 167, 261, 293, 365, 383, 471, 524, 597, 636, 721, 770, 810, 876, 921, 941, 982, 1012, 1017, 1024, 1068, 1083, 1120, 1169, 1230, 1242, 1261, 1316, 1362, 1404, 1473, 1482, 1488, 1494, 1691, 1828, 3065, 3142, 3142, 3153, 3174, 3181, 3183, 3242, 3248
Zero-point energy: 3.922 eV
Entropy at 298.15 K (vibrations below 60 cm^-1 counted as 60): 408.0 J/(mol K)
Rotational constants (GHz): 2.362, 1.309, 1.037

C=C[C@H]1CN1c1ccccc1, C10H11N

Frequencies (harmonic, cm-1): 48, 69, 127, 146, 248, 294, 315, 414, 427, 478, 518, 561, 625, 674, 707, 767, 782, 840, 847, 906, 914, 932, 981, 983, 989, 998, 1015, 1018, 1046, 1078, 1102, 1127, 1155, 1170, 1188, 1207, 1231, 1309, 1314, 1330, 1353, 1392, 1478, 1488, 1510, 1532, 1632, 1650, 1694, 3114, 3131, 3148, 3169, 3180, 3184, 3194, 3199, 3211, 3212, 3245
Zero-point energy: 4.996 eV
Entropy at 298.15 K (vibrations below 60 cm^-1 counted as 60): 405.9 J/(mol K)
Rotational constants (GHz): 2.840, 0.636, 0.538

C=CC[C@H]1C[N@]1Br, C5H8BrN

Frequencies (harmonic, cm-1): 57, 91, 130, 246, 288, 328, 402, 450, 576, 654, 786, 871, 907, 924, 940, 979, 1026, 1061, 1106, 1117, 1151, 1177, 1245, 1272, 1307, 1325, 1427, 1459, 1477, 1497, 1696, 3034, 3083, 3133, 3142, 3159, 3165, 3232, 3237
Zero-point energy: 3.295 eV
Entropy at 298.15 K (vibrations below 60 cm^-1 counted as 60): 377.2 J/(mol K)
Rotational constants (GHz): 3.682, 0.815, 0.696